## Enthalpies of homolysis, calculated (isolated molecules, 298.15 K, some bonds left out, machine-learned potential, ±2 kJ/mol)

### COC(=O)COC(=O)c1cccc(C(C)(C)C)c1

| bond | radicals formed | enthalpy of homolysis (kJ/mol) |
| --- | --- | --- |
| C-O | [CH3] + CC(C)(C)c1cccc(C(=O)OCC([O])=O)c1 | 374.2 |
| C-O | C[O] + CC(C)(C)c1cccc(C(=O)OC[C]=O)c1 | 419.7 |
| C-C | CO[C]=O + [CH2]OC(=O)c1cccc(C(C)(C)C)c1 | 378.5 |
| C-O | [CH2]C(=O)OC + CC(C)(C)c1cccc(C([O])=O)c1 | 345.8 |
| C-O | COC(=O)C[O] + CC(C)(C)c1cccc([C]=O)c1 | 426.4 |
| C-C | COC(=O)CO[C]=O + CC(C)(C)c1c[c]ccc1 | 457.1 |
| C-C | COC(=O)COC(=O)c1c[c]ccc1 + C[C](C)C | 414.3 |
| C-H | [CH2]OC(=O)COC(=O)c1cccc(C(C)(C)C)c1 + [H] | 417.8 |
| C-H | COC(=O)[CH]OC(=O)c1cccc(C(C)(C)C)c1 + [H] | 385.4 |
| C-H | COC(=O)COC(=O)c1[c]ccc(C(C)(C)C)c1 + [H] | 477.2 |
| C-H | COC(=O)COC(=O)c1c[c]cc(C(C)(C)C)c1 + [H] | 471.4 |
| C-H | COC(=O)COC(=O)c1cc[c]c(C(C)(C)C)c1 + [H] | 466.3 |
| C-H | [CH2]C(C)(C)c1cccc(C(=O)OCC(=O)OC)c1 + [H] | 427.0 |
| C-H | COC(=O)COC(=O)c1[c]c(C(C)(C)C)ccc1 + [H] | 472.2 |

### CSC1CCC(Br)C1

| bond | radicals formed | enthalpy of homolysis (kJ/mol) |
| --- | --- | --- |
| C-S | [CH3] + [S]C1CCC(Br)C1 | 311.5 |
| C-S | C[S] + BrC1C[CH]CC1 | 294.3 |
| C-Br | CSC1C[CH]CC1 + [Br] | 290.6 |
| C-H | [CH2]SC1CCC(Br)C1 + [H] | 392.8 |
| C-H | CS[C]1CCC(Br)C1 + [H] | 380.2 |
| C-H | CSC1[CH]CC(Br)C1 + [H] | 406.0 |
| C-H | CSC1C[CH]C(Br)C1 + [H] | 394.1 |
| C-H | CSC1CC[C](Br)C1 + [H] | 403.5 |
| C-H | CSC1[CH]C(Br)CC1 + [H] | 391.1 |